Conformers, computed (gas phase, atoms numbered as in the SMILES, hydrogens last, ±0.4 kJ/mol):

N#C[C@H]1CCCc2ccc([N+](=O)[O-])cc2C1:

conformer: shape | relative energy (kJ/mol)
1: C9-C10-N11-O12 -178° | 0.0
2: C9-C10-N11-O12 -179° | 8.7
3: C9-C10-N11-O12 -178° | 12.6
4: C9-C10-N11-O12 0° | 16.0

N#C[C@H]1CCN(C(=O)[C@]2(CO)CCN[C@H](S)C2)S1:

1: C5-N6-C7-O8 179°; N6-C7-C9-C10 176°; C7-C9-C10-O11 -62°; C9-C10-O11-H26 70°; N14-C15-S16-H33 -58°; C7 on C9 equatorial; C10 on C9 axial; S16 on C15 equatorial; hydrogen bond O11-H···O8 2.09 Å | 0.0
2: C5-N6-C7-O8 -180°; N6-C7-C9-C10 173°; C7-C9-C10-O11 65°; C9-C10-O11-H26 -67°; N14-C15-S16-H33 157°; C7 on C9 equatorial; C10 on C9 axial; S16 on C15 equatorial; hydrogen bond O11-H···O8 2.02 Å | 3.6
3: C5-N6-C7-O8 -11°; N6-C7-C9-C10 -75°; C7-C9-C10-O11 -61°; C9-C10-O11-H26 107°; N14-C15-S16-H33 54°; C7 on C9 equatorial; C10 on C9 axial; S16 on C15 equatorial; hydrogen bond O11-H···N1 2.12 Å | 6.2
4: C5-N6-C7-O8 179°; N6-C7-C9-C10 176°; C7-C9-C10-O11 -63°; C9-C10-O11-H26 71°; N14-C15-S16-H33 -81°; C7 on C9 equatorial; C10 on C9 axial; S16 on C15 equatorial; hydrogen bond O11-H···O8 2.09 Å | 15.8
5: C5-N6-C7-O8 9°; N6-C7-C9-C10 77°; C7-C9-C10-O11 -156°; C9-C10-O11-H26 -32°; N14-C15-S16-H33 73°; hydrogen bond O11-H···N14 1.87 Å | 18.8

N#C[C@H]1CCN(C(=O)[C@]2(CO)CCN[C@@H](S)C2)S1:

1: C5-N6-C7-O8 4°; N6-C7-C9-C10 179°; C7-C9-C10-O11 69°; C9-C10-O11-H26 -70°; N14-C15-S16-H33 131°; C7 on C9 equatorial; C10 on C9 axial; S16 on C15 axial; hydrogen bond O11-H···O8 2.13 Å | 0.0
2: C5-N6-C7-O8 -10°; N6-C7-C9-C10 177°; C7-C9-C10-O11 -65°; C9-C10-O11-H26 70°; N14-C15-S16-H33 60°; hydrogen bond O11-H···O8 2.11 Å | 1.0
3: C5-N6-C7-O8 5°; N6-C7-C9-C10 77°; C7-C9-C10-O11 178°; C9-C10-O11-H26 -77°; N14-C15-S16-H33 164°; C7 on C9 axial; C10 on C9 equatorial; S16 on C15 equatorial | 12.0
4: C5-N6-C7-O8 5°; N6-C7-C9-C10 76°; C7-C9-C10-O11 178°; C9-C10-O11-H26 -80°; N14-C15-S16-H33 80°; C7 on C9 axial; C10 on C9 equatorial; S16 on C15 equatorial | 12.8
5: C5-N6-C7-O8 9°; N6-C7-C9-C10 -67°; C7-C9-C10-O11 -177°; C9-C10-O11-H26 80°; N14-C15-S16-H33 94°; C7 on C9 axial; C10 on C9 equatorial; S16 on C15 equatorial | 15.0

N#C[C@H]1CCN(C(=O)[C@@]2(CO)CCN[C@@H](S)C2)S1:

1: C5-N6-C7-O8 -9°; N6-C7-C9-C10 170°; C7-C9-C10-O11 66°; C9-C10-O11-H26 -66°; N14-C15-S16-H33 -55°; C7 on C9 equatorial; C10 on C9 axial; S16 on C15 equatorial; hydrogen bond O11-H···O8 2.04 Å | 0.0
2: C5-N6-C7-O8 -8°; N6-C7-C9-C10 171°; C7-C9-C10-O11 66°; C9-C10-O11-H26 -66°; N14-C15-S16-H33 -155°; C7 on C9 equatorial; C10 on C9 axial; S16 on C15 equatorial; hydrogen bond O11-H···O8 2.03 Å | 2.3
3: C5-N6-C7-O8 -179°; N6-C7-C9-C10 172°; C7-C9-C10-O11 65°; C9-C10-O11-H26 -66°; N14-C15-S16-H33 -81°; C7 on C9 equatorial; C10 on C9 axial; S16 on C15 equatorial; hydrogen bond O11-H···O8 2.02 Å | 3.7
4: C5-N6-C7-O8 -10°; N6-C7-C9-C10 178°; C7-C9-C10-O11 -65°; C9-C10-O11-H26 70°; N14-C15-S16-H33 -55°; hydrogen bond O11-H···O8 2.09 Å | 10.7
5: C5-N6-C7-O8 -178°; N6-C7-C9-C10 52°; C7-C9-C10-O11 -103°; C9-C10-O11-H26 -177°; N14-C15-S16-H33 57°; C7 on C9 equatorial; C10 on C9 axial; S16 on C15 equatorial | 19.3